Enthalpies of homolysis (computed, isolated molecules, 298.15 K, machine-learned potential, ±2 kJ/mol):

Cc1ccc(C2=NOCC2)cc1:

| bond | radicals formed | enthalpy of homolysis (kJ/mol) |
| --- | --- | --- |
| C-C | [CH3] + [c]1ccc(C2=NOCC2)cc1 | 433.8 |
| C-C | Cc1cc[c]cc1 + [C]1=NOCC1 | 508.0 |
| C-H | [CH2]c1ccc(C2=NOCC2)cc1 + [H] | 369.4 |
| C-H | Cc1[c]cc(C2=NOCC2)cc1 + [H] | 471.3 |
| C-H | Cc1c[c]c(C2=NOCC2)cc1 + [H] | 477.4 |
| C-H | Cc1ccc(C2=NO[CH]C2)cc1 + [H] | 389.1 |
| C-H | Cc1ccc(C2=NOC[CH]2)cc1 + [H] | 352.5 |

C#CC1CCC(CC#N)C1=O:

| bond | radicals formed | enthalpy of homolysis (kJ/mol) |
| --- | --- | --- |
| C-C | [C]#C + N#CCC1CC[CH]C1=O | 476.4 |
| C-C | C#CC1CC[CH]C1=O + [CH2]C#N | 312.7 |
| C-C | C#CC1CCC([CH2])C1=O + [C]#N | 505.2 |
| C-H | [C]#CC1CCC(CC#N)C1=O + [H] | 559.4 |
| C-H | C#C[C]1CCC(CC#N)C1=O + [H] | 337.6 |
| C-H | C#CC1[CH]CC(CC#N)C1=O + [H] | 419.3 |
| C-H | C#CC1C[CH]C(CC#N)C1=O + [H] | 416.8 |
| C-H | C#CC1CC[C](CC#N)C1=O + [H] | 373.0 |
| C-H | C#CC1CCC([CH]C#N)C1=O + [H] | 389.9 |

COC(C)(C)CC1CC1:

| bond | radicals formed | enthalpy of homolysis (kJ/mol) |
| --- | --- | --- |
| C-O | [CH3] + CC(C)([O])CC1CC1 | 345.2 |
| C-O | C[O] + C[C](C)CC1CC1 | 356.9 |
| C-C | CO[C](C)CC1CC1 + [CH3] | 358.0 |
| C-C | CO[C](C)C + [CH2]C1CC1 | 342.6 |
| C-C | [CH2]C(C)(C)OC + [CH]1CC1 | 412.3 |
| C-H | [CH2]OC(C)(C)CC1CC1 + [H] | 398.3 |
| C-H | [CH2]C(C)(CC1CC1)OC + [H] | 427.4 |
| C-H | COC(C)(C)[CH]C1CC1 + [H] | 402.0 |
| C-H | COC(C)(C)C[C]1CC1 + [H] | 443.7 |
| C-H | COC(C)(C)CC1[CH]C1 + [H] | 454.2 |

COC(=O)C=C(CF)C1CC1:

| bond | radicals formed | enthalpy of homolysis (kJ/mol) |
| --- | --- | --- |
| C-O | [CH3] + [O]C(=O)C=C(CF)C1CC1 | 366.6 |
| C-O | C[O] + O=[C]C=C(CF)C1CC1 | 421.4 |
| C-C | CO[C]=O + [CH]=C(CF)C1CC1 | 445.0 |
| C-C | COC(=O)C=[C]C1CC1 + [CH2]F | 410.1 |
| C-F | [CH2]C(=CC(=O)OC)C1CC1 + [F] | 405.2 |
| C-C | COC(=O)C=[C]CF + [CH]1CC1 | 461.7 |
| C-H | [CH2]OC(=O)C=C(CF)C1CC1 + [H] | 413.8 |
| C-H | COC(=O)[C]=C(CF)C1CC1 + [H] | 467.7 |
| C-H | COC(=O)C=C([CH]F)C1CC1 + [H] | 348.4 |
| C-H | COC(=O)C=C(CF)[C]1CC1 + [H] | 389.4 |
| C-H | COC(=O)C=C(CF)C1[CH]C1 + [H] | 454.2 |

O=C(NCCO)Nc1ccccc1:

| bond | radicals formed | enthalpy of homolysis (kJ/mol) |
| --- | --- | --- |
| C-N | O=[C]Nc1ccccc1 + [NH]CCO | 393.8 |
| C-N | [NH]C(=O)Nc1ccccc1 + [CH2]CO | 385.1 |
| C-C | [CH2]NC(=O)Nc1ccccc1 + [CH2]O | 347.0 |
| C-O | [CH2]CNC(=O)Nc1ccccc1 + [OH] | 406.6 |
| C-N | O=[C]NCCO + [NH]c1ccccc1 | 342.8 |
| C-N | [NH]C(=O)NCCO + [c]1ccccc1 | 442.5 |
| N-H | O=C([N]CCO)Nc1ccccc1 + [H] | 422.9 |
| C-H | O=C(N[CH]CO)Nc1ccccc1 + [H] | 394.0 |
| C-H | O=C(NC[CH]O)Nc1ccccc1 + [H] | 386.3 |
| O-H | [O]CCNC(=O)Nc1ccccc1 + [H] | 442.8 |
| N-H | O=C([N]c1ccccc1)NCCO + [H] | 382.8 |
| C-H | O=C(NCCO)Nc1[c]cccc1 + [H] | 465.7 |
| C-H | O=C(NCCO)Nc1c[c]ccc1 + [H] | 472.2 |
| C-H | O=C(NCCO)Nc1cc[c]cc1 + [H] | 475.1 |

C=C(C)C(=CN(C)C)C1CC1:

| bond | radicals formed | enthalpy of homolysis (kJ/mol) |
| --- | --- | --- |
| C-C | C=[C]C(=CN(C)C)C1CC1 + [CH3] | 374.6 |
| C-C | C=[C]C + CN(C)C=[C]C1CC1 | 445.0 |
| C-N | [CH]=C(C(=C)C)C1CC1 + C[N]C | 384.7 |
| C-N | C=C(C)C(=C[N]C)C1CC1 + [CH3] | 254.0 |
| C-C | C=C(C)[C]=CN(C)C + [CH]1CC1 | 417.5 |
| C-H | [CH]=C(C)C(=CN(C)C)C1CC1 + [H] | 469.3 |
| C-H | [CH2]C(=C)C(=CN(C)C)C1CC1 + [H] | 380.0 |
| C-H | C=C(C)C(=[C]N(C)C)C1CC1 + [H] | 424.0 |
| C-H | [CH2]N(C)C=C(C(=C)C)C1CC1 + [H] | 386.1 |
| C-H | C=C(C)C(=CN(C)C)[C]1CC1 + [H] | 398.8 |
| C-H | C=C(C)C(=CN(C)C)C1[CH]C1 + [H] | 454.1 |